## Calculated bond dissociation enthalpies (gas phase, 298.15 K, some bonds left out, from a machine-learned potential, ±0.5 kcal/mol)

### N#Cc1ccncc1S

| bond | radicals formed | bond dissociation enthalpy (kcal/mol) |
| --- | --- | --- |
| C-C | [C]#N + Sc1[c]ccnc1 | 131.8 |
| C-H | N#Cc1[c]cncc1S + [H] | 114.7 |
| C-H | N#Cc1c[c]ncc1S + [H] | 109.1 |
| C-H | N#Cc1ccn[c]c1S + [H] | 107.8 |
| C-S | N#Cc1[c]cncc1 + [SH] | 90.1 |
| S-H | N#Cc1ccncc1[S] + [H] | 83.3 |

### CSC1CN(C#N)CCO1

| bond | radicals formed | bond dissociation enthalpy (kcal/mol) |
| --- | --- | --- |
| C-N | CSC1C[N]CCO1 + [C]#N | 108.8 |
| C-H | CSC1CN(C#N)C[CH]O1 + [H] | 97.9 |
| C-H | CSC1CN(C#N)[CH]CO1 + [H] | 95.9 |
| C-H | [CH2]SC1CN(C#N)CCO1 + [H] | 95.4 |
| C-H | CSC1[CH]N(C#N)CCO1 + [H] | 93.4 |
| C-H | CS[C]1CN(C#N)CCO1 + [H] | 92.5 |
| C-S | [CH3] + N#CN1CCOC([S])C1 | 74.6 |
| C-S | C[S] + N#CN1C[CH]OCC1 | 71.3 |

### CC(=O)OOC(=O)CP(C)C

| bond | radicals formed | bond dissociation enthalpy (kcal/mol) |
| --- | --- | --- |
| C-H | [CH2]C(=O)OOC(=O)CP(C)C + [H] | 99.4 |
| C-H | [CH2]P(C)CC(=O)OOC(C)=O + [H] | 99.0 |
| C-H | CC(=O)OOC(=O)[CH]P(C)C + [H] | 92.1 |
| C-O | C[C]=O + CP(C)CC(=O)O[O] | 86.9 |
| C-O | CC(=O)O[O] + CP(C)C[C]=O | 86.8 |
| C-P | C[P]CC(=O)OOC(C)=O + [CH3] | 75.7 |
| C-P | [CH2]C(=O)OOC(C)=O + C[P]C | 72.8 |
| O-O | CC([O])=O + CP(C)CC([O])=O | 35.8 |